Enthalpies of isomers, computed (gas phase, 298.15 K):

C8H13FOS (±0.009 eV)

{"isomer": "C=C[C@@H](F)C[C@H](C=C)[S@](C)=O", "delta_h_relative_to_the_lowest_isomer_listed_ev": 0.000}
{"isomer": "C=C[C@@H](F)C[C@H](C=C)[S@@](C)=O", "delta_h_relative_to_the_lowest_isomer_listed_ev": 0.025}
{"isomer": "C=C[C@@H](F)C[C@@H](C=C)[S@@](C)=O", "delta_h_relative_to_the_lowest_isomer_listed_ev": 0.027}
{"isomer": "C=C[C@@H](F)C[C@@H](C=C)[S@](C)=O", "delta_h_relative_to_the_lowest_isomer_listed_ev": 0.042}

C7H11BrO (±0.008 eV)

{"isomer": "O/C(=C\\Br)CC1CCC1", "delta_h_relative_to_the_lowest_isomer_listed_ev": 0.000}
{"isomer": "O/C(=C/Br)CC1CCC1", "delta_h_relative_to_the_lowest_isomer_listed_ev": 0.188}

C14H19FN4O2S (±0.04 eV)

{"isomer": "O=C(N[C@@]1(F)CCO[C@@H]1Sc1ccccn1)N1CCCNC1", "delta_h_relative_to_the_lowest_isomer_listed_ev": 0.000}
{"isomer": "NCC[C@@H]1C[C@@H]2CCS[C@]2(C(=O)c2nnc(C=O)[nH]2)[C@@H](F)C1", "delta_h_relative_to_the_lowest_isomer_listed_ev": 0.253}

C3H7ClN2O2S2 (±0.009 eV)

{"isomer": "CS(=O)(=O)[C@@]1(NN)S[C@@H]1Cl", "delta_h_relative_to_the_lowest_isomer_listed_ev": 0.000}
{"isomer": "CS(=O)(=O)[C@@]1(NN)S[C@H]1Cl", "delta_h_relative_to_the_lowest_isomer_listed_ev": 0.158}

C11H18F2O2S (±0.011 eV)

{"isomer": "OCC[C@@]1(C(F)F)CCC[C@@H]2[C@H]1OC[C@@H]2S", "delta_h_relative_to_the_lowest_isomer_listed_ev": 0.000}
{"isomer": "OCC[C@@]1(C(F)F)CCC[C@@H]2[C@H](S)CO[C@@H]21", "delta_h_relative_to_the_lowest_isomer_listed_ev": 0.002}
{"isomer": "OCC[C@@]1(C(F)F)CCC[C@@H]2[C@H](S)CO[C@H]21", "delta_h_relative_to_the_lowest_isomer_listed_ev": 0.073}
{"isomer": "OCC[C@@]1(C(F)F)CCC[C@@H]2[C@@H](S)CO[C@@H]21", "delta_h_relative_to_the_lowest_isomer_listed_ev": 0.197}

C7H12F3N5O2 (±0.012 eV)

{"isomer": "CC[C@@](N)(O[C@H](C)OC(F)(F)F)c1nn[nH]n1", "delta_h_relative_to_the_lowest_isomer_listed_ev": 0.000}
{"isomer": "CC[C@@](N)(O[C@@H](C)OC(F)(F)F)c1nn[nH]n1", "delta_h_relative_to_the_lowest_isomer_listed_ev": 0.004}